Computed reaction thermochemistry (isolated molecules, 298.15 K, from a machine-learned potential, ±3 kJ/mol)

reaction: type | reaction enthalpy (kJ/mol)
C=CC(CC)SC=COC + C (methane) → C=C (ethylene) + CCC(C)SC=COC: exchange of groups with methane | 33
C=CC(CC)SC=COC + O (water) → CCC(SC=COC)C(C)O: addition of water to the C=C bond | -47
C=CC(CC)SC=COC + Cl (hydrogen chloride) → CCC(CCCl)SC=COC: addition of hydrogen chloride to the C=C bond | -57
C=CC(CC)SC=COC + C=CC=C (1,3-butadiene) → C=CC(CC)SC1CC=CCC1OC: Diels-Alder reaction with 1,3-butadiene | -151
Cc1ccc(C(C)C)c(C#N)c1 + O[N+](=O)[O-] (nitric acid) → Cc1cc(C#N)c(C(C)C)c([N+](=O)[O-])c1 + O (water): nitration of the aromatic ring with nitric acid | -101
Cc1ccc(C(C)C)c(C#N)c1 + O (water) → Cc1ccc(C(C)C)c(C(N)=O)c1: addition of water to the C≡N bond | -61
Cc1ccc(C(C)C)c(C#N)c1 + O[N+](=O)[O-] (nitric acid) → Cc1ccc(C(C)C)c(C#N)c1[N+](=O)[O-] + O (water): nitration of the aromatic ring with nitric acid | -96
Cc1ccc(C(C)C)c(C#N)c1 + ClCl (chlorine) → Cc1ccc(C(C)(C)Cl)c(C#N)c1 + Cl (hydrogen chloride): chlorination of a saturated carbon | -121
NC(Cl)C(=O)OCS + O (water) → NC(Cl)C(=O)O + OCS: hydrolysis of the C(=O)-O bond | 14
NC(Cl)C(=O)OCS + ClCl (chlorine) → NC(Cl)(Cl)C(=O)OCS + Cl (hydrogen chloride): chlorination of a saturated carbon | -99
NC(Cl)C(=O)OCS + O (water) → NC(O)C(=O)OCS + Cl (hydrogen chloride): exchange of chlorine for hydroxyl | 9
NC(Cl)C(=O)OCS + ClCl (chlorine) → NC(Cl)C(=O)OC(S)Cl + Cl (hydrogen chloride): chlorination of a saturated carbon | -99
Nc1cccnc1F + O[N+](=O)[O-] (nitric acid) → Nc1c([N+](=O)[O-])ccnc1F + O (water): nitration of the aromatic ring with nitric acid | -124
Nc1cccnc1F + O[N+](=O)[O-] (nitric acid) → Nc1ccc([N+](=O)[O-])nc1F + O (water): nitration of the aromatic ring with nitric acid | -121
Nc1cccnc1F + ClCl (chlorine) → Nc1c(Cl)ccnc1F + Cl (hydrogen chloride): chlorination of the aromatic ring | -125
Nc1cccnc1F + ClCl (chlorine) → Nc1cc(Cl)cnc1F + Cl (hydrogen chloride): chlorination of the aromatic ring | -117